## Bond dissociation enthalpy by substituent, calculated (gas phase, 298.15 K, from a machine-learned potential, ±3 kJ/mol)

| substituent | molecule | product | bond dissociation enthalpy (kJ/mol) |
| --- | --- | --- | --- |
| amino | CC(=O)Oc1cccc2ccc(N)cc12 | CC(=O)Oc1cc[c]c2ccc(N)cc12 + [H] | 474.7 |
| ethynyl | C#Cc1ccc2cccc(OC(C)=O)c2c1 | C#Cc1ccc2[c]ccc(OC(C)=O)c2c1 + [H] | 475.9 |
| acetoxy | CC(=O)Oc1ccc2cccc(OC(C)=O)c2c1 | CC(=O)Oc1ccc2[c]ccc(OC(C)=O)c2c1 + [H] | 476.2 |
| vinyl | C=Cc1ccc2cccc(OC(C)=O)c2c1 | C=Cc1ccc2[c]ccc(OC(C)=O)c2c1 + [H] | 475.7 |
| H | CC(=O)Oc1cccc2ccccc12 (1-acetoxynaphthalene) | CC(=O)Oc1cc[c]c2ccccc12 + [H] | 475.1 |
| aminomethyl | CC(=O)Oc1cccc2ccc(CN)cc12 | CC(=O)Oc1cc[c]c2ccc(CN)cc12 + [H] | 475.4 |
| carbamoyl | CC(=O)Oc1cccc2ccc(C(N)=O)cc12 | CC(=O)Oc1cc[c]c2ccc(C(N)=O)cc12 + [H] | 476.4 |
| isopropyl | CC(=O)Oc1cccc2ccc(C(C)C)cc12 | CC(=O)Oc1cc[c]c2ccc(C(C)C)cc12 + [H] | 475.2 |
| hydroxy | CC(=O)Oc1cccc2ccc(O)cc12 | CC(=O)Oc1cc[c]c2ccc(O)cc12 + [H] | 475.4 |
| hydroxymethyl | CC(=O)Oc1cccc2ccc(CO)cc12 | CC(=O)Oc1cc[c]c2ccc(CO)cc12 + [H] | 475.5 |
| methyl | CC(=O)Oc1cccc2ccc(C)cc12 | CC(=O)Oc1cc[c]c2ccc(C)cc12 + [H] | 475.2 |
| methoxycarbonyl | COC(=O)c1ccc2cccc(OC(C)=O)c2c1 | COC(=O)c1ccc2[c]ccc(OC(C)=O)c2c1 + [H] | 476.1 |
| trifluoromethyl | CC(=O)Oc1cccc2ccc(C(F)(F)F)cc12 | CC(=O)Oc1cc[c]c2ccc(C(F)(F)F)cc12 + [H] | 476.8 |
| ethyl | CCc1ccc2cccc(OC(C)=O)c2c1 | CCc1ccc2[c]ccc(OC(C)=O)c2c1 + [H] | 475.2 |
| methylsulfonyl | CC(=O)Oc1cccc2ccc(S(C)(=O)=O)cc12 | CC(=O)Oc1cc[c]c2ccc(S(C)(=O)=O)cc12 + [H] | 477.0 |
| methoxy | COc1ccc2cccc(OC(C)=O)c2c1 | COc1ccc2[c]ccc(OC(C)=O)c2c1 + [H] | 475.2 |
| cyclopropyl | CC(=O)Oc1cccc2ccc(C3CC3)cc12 | CC(=O)Oc1cc[c]c2ccc(C3CC3)cc12 + [H] | 475.0 |
| fluoro | CC(=O)Oc1cccc2ccc(F)cc12 | CC(=O)Oc1cc[c]c2ccc(F)cc12 + [H] | 475.9 |
| cyano | CC(=O)Oc1cccc2ccc(C#N)cc12 | CC(=O)Oc1cc[c]c2ccc(C#N)cc12 + [H] | 477.1 |
| tert-butyl | CC(=O)Oc1cccc2ccc(C(C)(C)C)cc12 | CC(=O)Oc1cc[c]c2ccc(C(C)(C)C)cc12 + [H] | 475.3 |
| formyl | CC(=O)Oc1cccc2ccc(C=O)cc12 | CC(=O)Oc1cc[c]c2ccc(C=O)cc12 + [H] | 476.7 |
| methylthio | CSc1ccc2cccc(OC(C)=O)c2c1 | CSc1ccc2[c]ccc(OC(C)=O)c2c1 + [H] | 475.5 |
| carboxy | CC(=O)Oc1cccc2ccc(C(=O)O)cc12 | CC(=O)Oc1cc[c]c2ccc(C(=O)O)cc12 + [H] | 476.5 |
| dimethylamino | CC(=O)Oc1cccc2ccc(N(C)C)cc12 | CC(=O)Oc1cc[c]c2ccc(N(C)C)cc12 + [H] | 474.7 |
| bromo | CC(=O)Oc1cccc2ccc(Br)cc12 | CC(=O)Oc1cc[c]c2ccc(Br)cc12 + [H] | 476.1 |
| nitro | CC(=O)Oc1cccc2ccc([N+](=O)[O-])cc12 | CC(=O)Oc1cc[c]c2ccc([N+](=O)[O-])cc12 + [H] | 477.3 |
| acetamido | CC(=O)Nc1ccc2cccc(OC(C)=O)c2c1 | CC(=O)Nc1ccc2[c]ccc(OC(C)=O)c2c1 + [H] | 475.3 |
| acetyl | CC(=O)Oc1cccc2ccc(C(C)=O)cc12 | CC(=O)Oc1cc[c]c2ccc(C(C)=O)cc12 + [H] | 476.5 |
| chloro | CC(=O)Oc1cccc2ccc(Cl)cc12 | CC(=O)Oc1cc[c]c2ccc(Cl)cc12 + [H] | 476.0 |
| mercapto | CC(=O)Oc1cccc2ccc(S)cc12 | CC(=O)Oc1cc[c]c2ccc(S)cc12 + [H] | 475.8 |

| substituent | molecule | product | bond dissociation enthalpy (kJ/mol) |
| --- | --- | --- | --- |
| acetoxy | COCNS(=O)(=O)c1cccc(OC(C)=O)c1 | COCNS(=O)(=O)c1[c]ccc(OC(C)=O)c1 + [H] | 481.9 |
| bromo | COCNS(=O)(=O)c1cccc(Br)c1 | COCNS(=O)(=O)c1[c]ccc(Br)c1 + [H] | 483.5 |
| formyl | COCNS(=O)(=O)c1cccc(C=O)c1 | COCNS(=O)(=O)c1[c]ccc(C=O)c1 + [H] | 478.7 |
| methyl | COCNS(=O)(=O)c1cccc(C)c1 | COCNS(=O)(=O)c1[c]ccc(C)c1 + [H] | 479.8 |
| acetamido | COCNS(=O)(=O)c1cccc(NC(C)=O)c1 | COCNS(=O)(=O)c1[c]ccc(NC(C)=O)c1 + [H] | 480.1 |
| hydroxy | COCNS(=O)(=O)c1cccc(O)c1 | COCNS(=O)(=O)c1[c]ccc(O)c1 + [H] | 482.0 |
| cyclopropyl | COCNS(=O)(=O)c1cccc(C2CC2)c1 | COCNS(=O)(=O)c1[c]ccc(C2CC2)c1 + [H] | 480.1 |
| aminomethyl | COCNS(=O)(=O)c1cccc(CN)c1 | COCNS(=O)(=O)c1[c]ccc(CN)c1 + [H] | 478.1 |
| chloro | COCNS(=O)(=O)c1cccc(Cl)c1 | COCNS(=O)(=O)c1[c]ccc(Cl)c1 + [H] | 481.3 |
| vinyl | C=Cc1cccc(S(=O)(=O)NCOC)c1 | C=Cc1cc[c]c(S(=O)(=O)NCOC)c1 + [H] | 478.9 |
| hydroxymethyl | COCNS(=O)(=O)c1cccc(CO)c1 | COCNS(=O)(=O)c1[c]ccc(CO)c1 + [H] | 479.8 |
| H | COCNS(=O)(=O)c1ccccc1 | COCNS(=O)(=O)c1[c]cccc1 + [H] | 480.8 |
| trifluoromethyl | COCNS(=O)(=O)c1cccc(C(F)(F)F)c1 | COCNS(=O)(=O)c1[c]ccc(C(F)(F)F)c1 + [H] | 480.6 |
| ethyl | CCc1cccc(S(=O)(=O)NCOC)c1 | CCc1cc[c]c(S(=O)(=O)NCOC)c1 + [H] | 478.8 |
| isopropyl | COCNS(=O)(=O)c1cccc(C(C)C)c1 | COCNS(=O)(=O)c1[c]ccc(C(C)C)c1 + [H] | 479.1 |
| methoxy | COCNS(=O)(=O)c1cccc(OC)c1 | COCNS(=O)(=O)c1[c]ccc(OC)c1 + [H] | 482.0 |
| mercapto | COCNS(=O)(=O)c1cccc(S)c1 | COCNS(=O)(=O)c1[c]ccc(S)c1 + [H] | 480.8 |
| amino | COCNS(=O)(=O)c1cccc(N)c1 | COCNS(=O)(=O)c1[c]ccc(N)c1 + [H] | 483.9 |
| dimethylamino | COCNS(=O)(=O)c1cccc(N(C)C)c1 | COCNS(=O)(=O)c1[c]ccc(N(C)C)c1 + [H] | 482.3 |
| methoxycarbonyl | COCNS(=O)(=O)c1cccc(C(=O)OC)c1 | COCNS(=O)(=O)c1[c]ccc(C(=O)OC)c1 + [H] | 481.8 |
| carbamoyl | COCNS(=O)(=O)c1cccc(C(N)=O)c1 | COCNS(=O)(=O)c1[c]ccc(C(N)=O)c1 + [H] | 480.7 |
| methylsulfonyl | COCNS(=O)(=O)c1cccc(S(C)(=O)=O)c1 | COCNS(=O)(=O)c1[c]ccc(S(C)(=O)=O)c1 + [H] | 481.1 |
| cyano | COCNS(=O)(=O)c1cccc(C#N)c1 | COCNS(=O)(=O)c1[c]ccc(C#N)c1 + [H] | 480.7 |
| acetyl | COCNS(=O)(=O)c1cccc(C(C)=O)c1 | COCNS(=O)(=O)c1[c]ccc(C(C)=O)c1 + [H] | 479.0 |
| methylthio | COCNS(=O)(=O)c1cccc(SC)c1 | COCNS(=O)(=O)c1[c]ccc(SC)c1 + [H] | 481.2 |
| ethynyl | C#Cc1cccc(S(=O)(=O)NCOC)c1 | C#Cc1cc[c]c(S(=O)(=O)NCOC)c1 + [H] | 480.1 |
| tert-butyl | COCNS(=O)(=O)c1cccc(C(C)(C)C)c1 | COCNS(=O)(=O)c1[c]ccc(C(C)(C)C)c1 + [H] | 479.7 |
| fluoro | COCNS(=O)(=O)c1cccc(F)c1 | COCNS(=O)(=O)c1[c]ccc(F)c1 + [H] | 484.8 |
| carboxy | COCNS(=O)(=O)c1cccc(C(=O)O)c1 | COCNS(=O)(=O)c1[c]ccc(C(=O)O)c1 + [H] | 479.3 |
| nitro | COCNS(=O)(=O)c1cccc([N+](=O)[O-])c1 | COCNS(=O)(=O)c1[c]ccc([N+](=O)[O-])c1 + [H] | 482.9 |

| substituent | molecule | product | bond dissociation enthalpy (kJ/mol) |
| --- | --- | --- | --- |
| aminomethyl | NCCC(=O)Oc1ccccc1 | NC[CH]C(=O)Oc1ccccc1 + [H] | 399.0 |
| acetoxy | CC(=O)OCC(=O)Oc1ccccc1 | CC(=O)O[CH]C(=O)Oc1ccccc1 + [H] | 389.9 |
| mercapto | O=C(CS)Oc1ccccc1 | O=C([CH]S)Oc1ccccc1 + [H] | 351.3 |
| propynyl | CC#CCC(=O)Oc1ccccc1 | CC#C[CH]C(=O)Oc1ccccc1 + [H] | 352.7 |
| trifluoromethyl | O=C(CC(F)(F)F)Oc1ccccc1 | O=C([CH]C(F)(F)F)Oc1ccccc1 + [H] | 419.1 |
| 4-fluorophenyl | O=C(Cc1ccc(F)cc1)Oc1ccccc1 | O=C([CH]c1ccc(F)cc1)Oc1ccccc1 + [H] | 351.4 |
| dimethylphosphino | CP(C)CC(=O)Oc1ccccc1 | CP(C)[CH]C(=O)Oc1ccccc1 + [H] | 381.6 |
| trifluoromethoxy | O=C(COC(F)(F)F)Oc1ccccc1 | O=C([CH]OC(F)(F)F)Oc1ccccc1 + [H] | 387.5 |
| cyclopropyl | O=C(CC1CC1)Oc1ccccc1 | O=C([CH]C1CC1)Oc1ccccc1 + [H] | 377.6 |
| chloromethyl | O=C(CCCl)Oc1ccccc1 | O=C([CH]CCl)Oc1ccccc1 + [H] | 397.9 |
| fluoro | O=C(CF)Oc1ccccc1 | O=C([CH]F)Oc1ccccc1 + [H] | 391.7 |
| allyl | C=CCCC(=O)Oc1ccccc1 | C=CC[CH]C(=O)Oc1ccccc1 + [H] | 394.9 |
| methylsulfonyl | CS(=O)(=O)CC(=O)Oc1ccccc1 | CS(=O)(=O)[CH]C(=O)Oc1ccccc1 + [H] | 420.0 |
| isopropyl | CC(C)CC(=O)Oc1ccccc1 | CC(C)[CH]C(=O)Oc1ccccc1 + [H] | 394.9 |
| isopropenyl | C=C(C)CC(=O)Oc1ccccc1 | C=C(C)[CH]C(=O)Oc1ccccc1 + [H] | 348.4 |
| 2-hydroxyethyl | O=C(CCCO)Oc1ccccc1 | O=C([CH]CCO)Oc1ccccc1 + [H] | 393.9 |
| oxiranyl | O=C(CC1CO1)Oc1ccccc1 | O=C([CH]C1CO1)Oc1ccccc1 + [H] | 387.1 |
| methoxy | COCC(=O)Oc1ccccc1 | CO[CH]C(=O)Oc1ccccc1 + [H] | 366.8 |
| nitro | O=C(C[N+](=O)[O-])Oc1ccccc1 | O=C([CH][N+](=O)[O-])Oc1ccccc1 + [H] | 415.5 |
| bromo | O=C(CBr)Oc1ccccc1 | O=C([CH]Br)Oc1ccccc1 + [H] | 389.4 |
| hydroxy | O=C(CO)Oc1ccccc1 | O=C([CH]O)Oc1ccccc1 + [H] | 353.4 |
| 2-oxopropyl | CC(=O)CCC(=O)Oc1ccccc1 | CC(=O)C[CH]C(=O)Oc1ccccc1 + [H] | 401.7 |
| cyanomethyl | N#CCCC(=O)Oc1ccccc1 | N#CC[CH]C(=O)Oc1ccccc1 + [H] | 402.4 |
| carboxymethyl | O=C(O)CCC(=O)Oc1ccccc1 | O=C(O)C[CH]C(=O)Oc1ccccc1 + [H] | 401.7 |
| cyclobutyl | O=C(CC1CCC1)Oc1ccccc1 | O=C([CH]C1CCC1)Oc1ccccc1 + [H] | 389.8 |
| 4-cyanophenyl | N#Cc1ccc(CC(=O)Oc2ccccc2)cc1 | N#Cc1ccc([CH]C(=O)Oc2ccccc2)cc1 + [H] | 353.2 |
| acetyl | CC(=O)CC(=O)Oc1ccccc1 | CC(=O)[CH]C(=O)Oc1ccccc1 + [H] | 387.7 |
| chloro | O=C(CCl)Oc1ccccc1 | O=C([CH]Cl)Oc1ccccc1 + [H] | 382.5 |
| carboxy | O=C(O)CC(=O)Oc1ccccc1 | O=C(O)[CH]C(=O)Oc1ccccc1 + [H] | 390.6 |
| phenyl | O=C(Cc1ccccc1)Oc1ccccc1 | O=C([CH]c1ccccc1)Oc1ccccc1 + [H] | 368.9 |
| dimethylamino | CN(C)CC(=O)Oc1ccccc1 | CN(C)[CH]C(=O)Oc1ccccc1 + [H] | 336.8 |
| phenoxy | O=C(COc1ccccc1)Oc1ccccc1 | O=C([CH]Oc1ccccc1)Oc1ccccc1 + [H] | 374.1 |
| methyl | CCC(=O)Oc1ccccc1 | C[CH]C(=O)Oc1ccccc1 + [H] | 391.3 |
| vinyl | C=CCC(=O)Oc1ccccc1 | C=C[CH]C(=O)Oc1ccccc1 + [H] | 340.6 |
| 2-thienyl | O=C(Cc1cccs1)Oc1ccccc1 | O=C([CH]c1cccs1)Oc1ccccc1 + [H] | 334.2 |
| dihydroxyboryl | O=C(CB(O)O)Oc1ccccc1 | O=C([CH]B(O)O)Oc1ccccc1 + [H] | 392.9 |
| acetamido | CC(=O)NCC(=O)Oc1ccccc1 | CC(=O)N[CH]C(=O)Oc1ccccc1 + [H] | 350.9 |
| 4-methylphenyl | Cc1ccc(CC(=O)Oc2ccccc2)cc1 | Cc1ccc([CH]C(=O)Oc2ccccc2)cc1 + [H] | 350.1 |
| 4-methoxyphenyl | COc1ccc(CC(=O)Oc2ccccc2)cc1 | COc1ccc([CH]C(=O)Oc2ccccc2)cc1 + [H] | 345.8 |
| methylthio | CSCC(=O)Oc1ccccc1 | CS[CH]C(=O)Oc1ccccc1 + [H] | 359.4 |